Conformers of C#C[C@H]1CC[C@H](S(C)(=O)=O)[C@@H](NC(=O)[C@H]2CCOCCCN2)C1, computed (gas phase, atoms numbered as in the SMILES, hydrogens last, machine-learned potential, ±0.4 kJ/mol)

conformer	shape	relative energy (kJ/mol)
1	C5-C6-S7-C8 -77°; C6-C11-N12-C13 53°; C11-N12-C13-O14 15°; N12-C13-C15-C16 -124°; C2 on C3 equatorial; S7 on C6 equatorial; N12 on C11 equatorial; hydrogen bond N12-H···N22 2.04 Å	0.00
2	C5-C6-S7-C8 156°; C6-C11-N12-C13 -71°; C11-N12-C13-O14 -5°; N12-C13-C15-C16 -90°; C2 on C3 axial; S7 on C6 axial; N12 on C11 axial	1.98
3	C5-C6-S7-C8 166°; C6-C11-N12-C13 -154°; C11-N12-C13-O14 8°; N12-C13-C15-C16 -119°; C2 on C3 equatorial; S7 on C6 equatorial; N12 on C11 equatorial; hydrogen bond N12-H···N22 2.09 Å	3.34
4	C5-C6-S7-C8 -80°; C6-C11-N12-C13 -133°; C11-N12-C13-O14 -10°; N12-C13-C15-C16 163°; C2 on C3 equatorial; S7 on C6 equatorial; N12 on C11 equatorial; hydrogen bond N22-H···O9 2.13 Å	10.92